# Computed bond lengths and angles (isolated molecules, atoms numbered as in the SMILES, hydrogens last)

## C#Cc1cc(C(=O)C[C@@H]2CCOCN2)ccn1

| bond | length (Å) |
| --- | --- |
| C1#C2 | 1.206 |
| C2-C3 | 1.435 |
| C3:C4 | 1.398 |
| C4:C5 | 1.389 |
| C5-C6 | 1.501 |
| C6=O7 | 1.213 |
| C6-C8 | 1.510 |
| C8-C9 | 1.516 |
| C9-C10 | 1.527 |
| C10-C11 | 1.520 |
| C11-O12 | 1.418 |
| O12-C13 | 1.418 |
| C13-N14 | 1.439 |
| C5:C15 | 1.392 |
| C15:C16 | 1.387 |
| C16:N17 | 1.335 |
| N17:C3 | 1.339 |
| N14-C9 | 1.466 |
| C1-H18 | 1.062 |
| C4-H19 | 1.080 |
| C8-H20 | 1.095 |
| C8-H21 | 1.094 |
| C9-H22 | 1.093 |
| C10-H23 | 1.090 |
| C10-H24 | 1.094 |
| C11-H25 | 1.098 |
| C11-H26 | 1.087 |
| C13-H27 | 1.096 |
| C13-H28 | 1.086 |
| N14-H29 | 1.015 |
| C15-H30 | 1.080 |
| C16-H31 | 1.082 |

| angle | value (degrees) |
| --- | --- |
| C1-C2-C3 | 178.0 |
| C2-C3-C4 | 119.5 |
| C2-C3-N17 | 117.4 |
| C4-C3-N17 | 123.2 |
| C3-C4-C5 | 118.8 |
| C4-C5-C6 | 122.8 |
| C4-C5-C15 | 118.2 |
| C6-C5-C15 | 118.9 |
| C5-C6-O7 | 119.7 |
| C5-C6-C8 | 118.2 |
| O7-C6-C8 | 122.1 |
| C6-C8-C9 | 113.5 |
| C8-C9-C10 | 113.1 |
| C8-C9-N14 | 108.9 |

## C[S@@](=O)CC(C)(O)O

| bond | length (Å) |
| --- | --- |
| C1-S2 | 1.793 |
| S2=O3 | 1.495 |
| S2-C4 | 1.808 |
| C4-C5 | 1.530 |
| C5-C6 | 1.514 |
| C5-O7 | 1.394 |
| C5-O8 | 1.418 |
| C1-H9 | 1.088 |
| C1-H10 | 1.089 |
| C1-H11 | 1.087 |
| C4-H12 | 1.089 |
| C4-H13 | 1.090 |
| C6-H14 | 1.089 |
| C6-H15 | 1.087 |
| C6-H16 | 1.088 |
| O7-H17 | 0.974 |
| O8-H18 | 0.961 |

| angle | value (degrees) |
| --- | --- |
| C1-S2-O3 | 106.0 |
| C1-S2-C4 | 96.0 |
| O3-S2-C4 | 105.7 |
| S2-C4-C5 | 110.0 |
| C4-C5-C6 | 111.2 |
| C4-C5-O7 | 111.7 |
| C4-C5-O8 | 105.0 |
| C6-C5-O7 | 107.1 |
| C6-C5-O8 | 111.0 |
| O7-C5-O8 | 111.0 |

## CP(C)[C@@]1(C(N)=O)C[C@@](S)(C(F)(F)F)N(C(N)=O)[C@@H]1O

| bond | length (Å) |
| --- | --- |
| C1-P2 | 1.834 |
| P2-C3 | 1.832 |
| P2-C4 | 1.876 |
| C4-C5 | 1.531 |
| C5-N6 | 1.345 |
| C5=O7 | 1.227 |
| C4-C8 | 1.528 |
| C8-C9 | 1.552 |
| C9-S10 | 1.835 |
| C9-C11 | 1.544 |
| C11-F12 | 1.335 |
| C11-F13 | 1.332 |
| C11-F14 | 1.334 |
| C9-N15 | 1.456 |
| N15-C16 | 1.383 |
| C16-N17 | 1.352 |
| C16=O18 | 1.230 |
| N15-C19 | 1.478 |
| C19-O20 | 1.392 |
| C19-C4 | 1.530 |
| C1-H21 | 1.089 |
| C1-H22 | 1.090 |
| C1-H23 | 1.089 |
| C3-H24 | 1.089 |
| C3-H25 | 1.089 |
| C3-H26 | 1.090 |
| N6-H27 | 1.008 |
| N6-H28 | 1.005 |
| C8-H29 | 1.084 |
| C8-H30 | 1.091 |
| S10-H31 | 1.343 |
| N17-H32 | 1.003 |
| N17-H33 | 1.006 |
| C19-H34 | 1.097 |
| O20-H35 | 0.976 |

| angle | value (degrees) |
| --- | --- |
| C1-P2-C3 | 99.8 |
| C1-P2-C4 | 100.5 |
| C3-P2-C4 | 103.2 |
| P2-C4-C5 | 113.2 |
| P2-C4-C8 | 108.4 |
| P2-C4-C19 | 110.6 |
| C5-C4-C8 | 108.9 |
| C5-C4-C19 | 115.3 |
| C8-C4-C19 | 99.5 |
| C4-C5-N6 | 117.6 |
| C4-C5-O7 | 120.4 |
| N6-C5-O7 | 122.0 |
| C4-C8-C9 | 105.3 |
| C8-C9-S10 | 112.7 |

## CP(C)[C@@]1(C(N)=O)C[C@](S)(C(F)(F)F)N(C(N)=O)[C@@H]1O

| bond | length (Å) |
| --- | --- |
| C1-P2 | 1.832 |
| P2-C3 | 1.829 |
| P2-C4 | 1.891 |
| C4-C5 | 1.519 |
| C5-N6 | 1.360 |
| C5=O7 | 1.220 |
| C4-C8 | 1.534 |
| C8-C9 | 1.542 |
| C9-S10 | 1.847 |
| C9-C11 | 1.546 |
| C11-F12 | 1.333 |
| C11-F13 | 1.336 |
| C11-F14 | 1.329 |
| C9-N15 | 1.446 |
| N15-C16 | 1.388 |
| C16-N17 | 1.350 |
| C16=O18 | 1.226 |
| N15-C19 | 1.451 |
| C19-O20 | 1.411 |
| C19-C4 | 1.533 |
| C1-H21 | 1.089 |
| C1-H22 | 1.089 |
| C1-H23 | 1.090 |
| C3-H24 | 1.089 |
| C3-H25 | 1.091 |
| C3-H26 | 1.088 |
| N6-H27 | 1.007 |
| N6-H28 | 1.008 |
| C8-H29 | 1.090 |
| C8-H30 | 1.084 |
| S10-H31 | 1.345 |
| N17-H32 | 1.003 |
| N17-H33 | 1.006 |
| C19-H34 | 1.092 |
| O20-H35 | 0.968 |

| angle | value (degrees) |
| --- | --- |
| C1-P2-C3 | 99.9 |
| C1-P2-C4 | 101.9 |
| C3-P2-C4 | 103.0 |
| P2-C4-C5 | 109.8 |
| P2-C4-C8 | 110.3 |
| P2-C4-C19 | 105.8 |
| C5-C4-C8 | 109.7 |
| C5-C4-C19 | 118.1 |
| C8-C4-C19 | 102.7 |
| C4-C5-N6 | 117.6 |
| C4-C5-O7 | 119.6 |
| N6-C5-O7 | 122.6 |
| C4-C8-C9 | 105.7 |
| C8-C9-S10 | 113.7 |

## N[C@@H]1C(=O)OC[C@H]1c1ccco1

| bond | length (Å) |
| --- | --- |
| N1-C2 | 1.444 |
| C2-C3 | 1.517 |
| C3=O4 | 1.196 |
| C3-O5 | 1.350 |
| O5-C6 | 1.440 |
| C6-C7 | 1.530 |
| C7-C8 | 1.480 |
| C8:C9 | 1.357 |
| C9:C10 | 1.433 |
| C10:C11 | 1.353 |
| C11:O12 | 1.362 |
| C7-C2 | 1.528 |
| O12:C8 | 1.366 |
| N1-H13 | 1.010 |
| N1-H14 | 1.013 |
| C2-H15 | 1.099 |
| C6-H16 | 1.089 |
| C6-H17 | 1.085 |
| C7-H18 | 1.090 |
| C9-H19 | 1.076 |
| C10-H20 | 1.075 |
| C11-H21 | 1.074 |

| angle | value (degrees) |
| --- | --- |
| N1-C2-C3 | 110.6 |
| N1-C2-C7 | 115.0 |
| C3-C2-C7 | 101.9 |
| C2-C3-O4 | 126.8 |
| C2-C3-O5 | 109.8 |
| O4-C3-O5 | 123.4 |
| C3-O5-C6 | 110.0 |
| O5-C6-C7 | 105.3 |
| C6-C7-C8 | 114.5 |
| C6-C7-C2 | 100.8 |
| C8-C7-C2 | 115.3 |
| C7-C8-C9 | 133.3 |
| C7-C8-O12 | 116.6 |
| C9-C8-O12 | 110.1 |

## N#C[C@@H]1CCC=C[C@H]1c1ccco1

| bond | length (Å) |
| --- | --- |
| N1#C2 | 1.157 |
| C2-C3 | 1.467 |
| C3-C4 | 1.532 |
| C4-C5 | 1.523 |
| C5-C6 | 1.499 |
| C6=C7 | 1.334 |
| C7-C8 | 1.504 |
| C8-C9 | 1.491 |
| C9:C10 | 1.357 |
| C10:C11 | 1.434 |
| C11:C12 | 1.353 |
| C12:O13 | 1.362 |
| C8-C3 | 1.547 |
| O13:C9 | 1.365 |
| C3-H14 | 1.090 |
| C4-H15 | 1.089 |
| C4-H16 | 1.091 |
| C5-H17 | 1.091 |
| C5-H18 | 1.094 |
| C6-H19 | 1.083 |
| C7-H20 | 1.082 |
| C8-H21 | 1.093 |
| C10-H22 | 1.075 |
| C11-H23 | 1.075 |
| C12-H24 | 1.074 |

| angle | value (degrees) |
| --- | --- |
| N1-C2-C3 | 178.8 |
| C2-C3-C4 | 110.3 |
| C2-C3-C8 | 110.1 |
| C4-C3-C8 | 110.2 |
| C3-C4-C5 | 110.8 |
| C4-C5-C6 | 111.9 |
| C5-C6-C7 | 123.9 |
| C6-C7-C8 | 123.5 |
| C7-C8-C9 | 110.9 |
| C7-C8-C3 | 111.1 |
| C9-C8-C3 | 110.4 |
| C8-C9-C10 | 133.8 |
| C8-C9-O13 | 116.1 |
| C10-C9-O13 | 110.1 |